# Vibrations (computed, gas phase, harmonic)

## CN(C)c1ccc([C@H](Cc2cnn[nH]2)C(C)(C)CP(C)C)cn1, C17H28N5P

Vibrational wavenumbers, cm⁻¹: 21, 24, 35, 42, 49, 52, 78, 81, 103, 120, 120, 131, 154, 175, 180, 195, 218, 225, 227, 241, 248, 252, 284, 293, 307, 318, 328, 336, 370, 387, 419, 427, 432, 489, 521, 526, 561, 585, 611, 650, 682, 688, 704, 723, 727, 734, 747, 778, 795, 815, 828, 836, 841, 855, 896, 924, 930, 955, 956, 968, 970, 984, 985, 992, 995, 1026, 1035, 1065, 1072, 1085, 1088, 1117, 1131, 1132, 1161, 1171, 1181, 1196, 1206, 1212, 1235, 1242, 1260, 1285, 1292, 1303, 1310, 1316, 1332, 1337, 1352, 1366, 1374, 1387, 1402, 1408, 1419, 1437, 1446, 1452, 1454, 1467, 1470, 1478, 1478, 1482, 1489, 1494, 1498, 1502, 1504, 1511, 1513, 1524, 1528, 1558, 1598, 1616, 1658, 2996, 3005, 3006, 3012, 3021, 3023, 3024, 3031, 3058, 3070, 3090, 3095, 3104, 3108, 3108, 3109, 3112, 3114, 3121, 3126, 3136, 3141, 3156, 3172, 3172, 3227, 3270, 3640
Zero-point energy: 11.904 eV
Entropy at 298.15 K (vibrations below 60 cm^-1 counted as 60): 707.5 J/(mol K)
Rotational constants (GHz): 0.247, 0.173, 0.118

## CC(C)(C)[C@H]1CC(=O)N([N+](=O)[O-])C1, C8H14N2O3

Vibrational wavenumbers, cm⁻¹: 46, 55, 69, 103, 154, 190, 230, 243, 268, 271, 288, 310, 328, 375, 394, 465, 470, 516, 530, 604, 626, 714, 782, 789, 842, 876, 912, 950, 952, 962, 1002, 1026, 1035, 1042, 1086, 1139, 1177, 1196, 1224, 1246, 1264, 1270, 1284, 1305, 1316, 1362, 1370, 1404, 1406, 1409, 1436, 1469, 1490, 1492, 1494, 1515, 1518, 1525, 1533, 1635, 1839, 3026, 3027, 3029, 3038, 3064, 3067, 3102, 3106, 3107, 3108, 3113, 3117, 3140, 3144
Zero-point energy: 6.138 eV
Entropy at 298.15 K (vibrations below 60 cm^-1 counted as 60): 474.1 J/(mol K)
Rotational constants (GHz): 1.547, 0.492, 0.412